Car of single atoms of C and H, C13H12, calculated

Start (Å):
C (-2.54, -0.06, 0.03); H (-1.47, 0.05, 0.01); C (-0.43, -0.04, -0.03); H (0.48, 0.07, -0.01); C (1.59, -0.01, -0.00); H (2.71, 0.09, 0.10); C (3.49, 0.11, 0.00); H (3.53, 1.21, 0.08); C (2.74, 1.37, -0.04); H (1.66, 1.57, 0.03); C (1.24, 2.51, -0.03); H (0.41, 2.89, -0.03); C (-0.70, 2.72, -0.06); H (-1.49, 2.67, -0.08); C (-2.00, 1.65, -0.02); H (-2.81, 1.46, -0.02); C (-3.56, 0.98, 0.00); H (-1.17, -1.04, 0.04); C (-3.13, -1.09, -0.11); H (-2.73, -1.81, 0.03); C (-1.66, -2.07, -0.06); H (3.14, -0.97, -0.01); C (1.06, -1.08, 0.02); H (1.58, -1.84, 0.02); C (2.66, -1.90, -0.14)

Relaxed: C2H5, C4H, C3H2 and 2 C2H2
Energy released: 1778 kcal/mol, ±2%

Heated to 2200 K, 1.5 ps at each temperature: C6H6, C3H2 and 2 C2H2

---

Car of single atoms of O and P, P22O4

Start (Å):
P -6.36 0.09 -0.07
P -4.44 -0.03 0.12
P -2.62 -0.04 -0.12
P -0.76 -0.04 0.02
P 1.11 0.05 0.07
P 3.01 -0.03 -0.00
P 4.72 0.13 -0.09
P 6.30 0.46 0.03
P 6.36 2.25 -0.06
P 4.71 2.41 0.03
P 3.06 2.71 -0.07
P 2.34 4.38 0.01
P 0.68 5.00 -0.10
P -1.08 5.00 -0.08
P -2.63 4.73 0.03
P -3.51 2.88 0.05
P -5.10 2.44 -0.06
P -6.28 1.88 0.12
O -1.92 -1.89 -0.04
O -5.55 -1.87 0.04
O -4.64 -3.46 0.04
O -2.85 -3.40 -0.03
P 5.51 -1.92 0.05
P 2.06 -1.91 -0.01
P 2.90 -3.58 -0.01
P 4.70 -3.54 -0.05

Relaxed: P22O2 and O2 (oxygen)
Energy released: 1708 kcal/mol, ±2%

Heated to 2200 K, 1.5 ps at each temperature: P11O2, P11 and O2 (oxygen)

---

Fish of single atoms of N, N14

Start (Å):
N 2.63 0.61 0.15
N 1.45 1.12 -0.02
N 0.10 1.80 -0.01
N -0.77 1.12 0.08
N -1.93 0.22 0.02
N -2.84 -0.71 0.08
N -3.81 -1.29 -0.01
N -3.86 -0.03 -0.04
N -3.73 1.32 -0.05
N -2.86 0.68 0.01
N -0.82 -1.06 -0.02
N 0.14 -1.83 0.01
N 1.33 -1.10 -0.00
N 2.66 -0.54 0.09

Relaxed: N6 and 4 N2 (nitrogen)
Energy released: 56.4 eV, ±2%

Heated to 2200 K, 1.5 ps at each temperature: 7 N2 (nitrogen)

---

Snake of single atoms of Si, Si12

Start (Å):
Si 0.07 -0.13 -0.02
Si 0.98 1.65 -0.02
Si 2.59 2.46 0.02
Si 3.99 1.44 -0.08
Si 5.01 -0.24 -0.03
Si 6.16 -1.83 -0.02
Si 7.66 -2.48 -0.11
Si 8.87 -1.06 -0.05
Si 10.00 0.63 -0.05
Si 11.23 2.05 0.02
Si 12.77 2.38 -0.02
Si 14.09 0.94 -0.02

Relaxed: Si12
Energy released: 31.3 eV, ±2%

Relaxed positions (Å):
Si (5.91, 0.83, -0.44); Si (4.49, 2.58, -1.09); Si (3.55, 3.80, 0.61); Si (4.74, 2.01, 1.27); Si (4.96, -0.45, 1.78); Si (5.66, -1.49, -0.23); Si (7.95, -2.17, -0.18); Si (7.28, -1.02, 1.77); Si (8.10, 0.52, 0.20); Si (10.24, 1.33, -0.32); Si (11.24, 0.41, -2.16); Si (9.30, -0.54, -1.57)

---

Spiral of single atoms of Mg and O, Mg14O15

Start (Å):
O -0.48 1.14 0.09
Mg -1.81 -0.07 -0.06
O -1.33 -1.80 -0.01
Mg 0.16 -2.61 -0.07
O 1.81 -2.25 0.11
Mg 3.05 -0.99 0.14
O 3.52 0.65 -0.06
Mg 2.90 2.42 0.06
O 1.71 3.81 -0.00
Mg -0.03 4.21 0.16
O -1.75 4.22 -0.07
Mg -3.35 3.43 0.12
O -4.46 2.08 -0.06
Mg -5.17 0.38 -0.04
O -5.09 -1.48 0.02
Mg -4.70 -3.15 0.10
O -3.53 -4.47 0.01
Mg -1.92 -5.49 0.02
O -0.24 -6.12 -0.04
Mg 1.52 -6.10 0.10
O 3.23 -5.52 0.10
Mg 4.70 -4.38 -0.08
O 6.00 -3.21 0.10
Mg 6.60 -1.46 -0.09
O 6.72 0.29 -0.06
Mg 6.83 2.05 -0.01
O 6.19 3.81 0.01
Mg 5.09 5.13 -0.03
O 3.89 6.46 0.02

Relaxed: Mg14O15
Energy released: 325 kcal/mol, ±2%

---

Star of single atoms of C, C21

Start (Å):
C -0.10 4.73 -0.10
C -0.41 3.54 0.09
C -0.83 2.15 0.02
C -1.17 0.83 -0.05
C -1.69 -0.50 0.06
C -2.08 -1.64 -0.10
C -2.49 -3.00 0.02
C -1.24 -2.69 -0.04
C -0.07 -1.84 -0.01
C 1.00 -1.15 0.01
C 2.06 -0.33 0.01
C 3.18 0.53 0.03
C 4.20 1.28 0.11
C 2.03 1.45 0.12
C 0.66 1.49 0.07
C -1.98 1.48 -0.05
C -3.38 1.47 -0.02
C -3.20 0.52 -0.01
C 1.21 -2.70 -0.01
C 2.28 -3.49 0.05
C 2.04 -1.79 0.04

Relaxed: C21
Energy released: 951 kcal/mol, ±2%